Enthalpies of homolysis, calculated (gas phase, 298.15 K, ±2 kJ/mol)

C=CNC(C=C)c1ccc(C(F)(F)F)cc1

| bond | radicals formed | enthalpy of homolysis (kJ/mol) |
| --- | --- | --- |
| C-F | C=CNC(C=C)c1ccc([C](F)F)cc1 + [F] (fluorine atom) | 498 |
| C-H | C=CNC(C=C)c1c[c]c(C(F)(F)F)cc1 + [H] (hydrogen atom) | 477 |
| C-H | [CH]=CNC(C=C)c1ccc(C(F)(F)F)cc1 + [H] (hydrogen atom) | 475 |
| C-H | C=CNC(C=C)c1[c]cc(C(F)(F)F)cc1 + [H] (hydrogen atom) | 474 |
| C-H | [CH]=CC(NC=C)c1ccc(C(F)(F)F)cc1 + [H] (hydrogen atom) | 469 |
| C-C | C=CNC(C=C)c1cc[c]cc1 + F[C](F)F | 463 |
| C-H | C=[C]NC(C=C)c1ccc(C(F)(F)F)cc1 + [H] (hydrogen atom) | 453 |
| C-H | C=[C]C(NC=C)c1ccc(C(F)(F)F)cc1 + [H] (hydrogen atom) | 453 |
| C-N | [CH]=C (vinyl radical) + C=CC([NH])c1ccc(C(F)(F)F)cc1 | 420 |
| N-H | C=C[N]C(C=C)c1ccc(C(F)(F)F)cc1 + [H] (hydrogen atom) | 361 |
| C-C | C=C[CH]NC=C + FC(F)(F)c1cc[c]cc1 | 340 |
| C-C | C=CN[CH]c1ccc(C(F)(F)F)cc1 + [CH]=C (vinyl radical) | 336 |
| C-H | C=CN[C](C=C)c1ccc(C(F)(F)F)cc1 + [H] (hydrogen atom) | 312 |
| C-N | C=C[NH] + C=C[CH]c1ccc(C(F)(F)F)cc1 | 210 |

Nc1cccc(C(=O)C[N+](=O)[O-])c1

| bond | radicals formed | enthalpy of homolysis (kJ/mol) |
| --- | --- | --- |
| C-H | Nc1[c]ccc(C(=O)C[N+](=O)[O-])c1 + [H] (hydrogen atom) | 475 |
| C-H | Nc1c[c]cc(C(=O)C[N+](=O)[O-])c1 + [H] (hydrogen atom) | 473 |
| C-H | Nc1[c]c(C(=O)C[N+](=O)[O-])ccc1 + [H] (hydrogen atom) | 473 |
| C-H | Nc1cc[c]c(C(=O)C[N+](=O)[O-])c1 + [H] (hydrogen atom) | 472 |
| C-N | [NH2] (amino radical) + O=C(C[N+](=O)[O-])c1c[c]ccc1 | 442 |
| C-C | Nc1c[c]ccc1 + O=[C]C[N+](=O)[O-] | 419 |
| C-H | Nc1cccc(C(=O)[CH][N+](=O)[O-])c1 + [H] (hydrogen atom) | 409 |
| N-H | [NH]c1cccc(C(=O)C[N+](=O)[O-])c1 + [H] (hydrogen atom) | 388 |
| C-C | Nc1cccc([C]=O)c1 + [CH2][N+](=O)[O-] | 337 |
| C-N | [CH2]C(=O)c1cccc(N)c1 + O=[N+][O-] | 216 |

C=C(C=CF)C(C)=O

| bond | radicals formed | enthalpy of homolysis (kJ/mol) |
| --- | --- | --- |
| C-F | [CH]=CC(=C)C(C)=O + [F] (fluorine atom) | 521 |
| C-C | C=[C]C(C)=O + [CH]=CF | 484 |
| C-H | C=C(C=[C]F)C(C)=O + [H] (hydrogen atom) | 472 |
| C-H | [CH]=C(C=CF)C(C)=O + [H] (hydrogen atom) | 467 |
| C-H | C=C([C]=CF)C(C)=O + [H] (hydrogen atom) | 438 |
| C-H | [CH2]C(=O)C(=C)C=CF + [H] (hydrogen atom) | 405 |
| C-C | C=[C]C=CF + C[C]=O (acetyl radical) | 359 |
| C-C | C=C([C]=O)C=CF + [CH3] (methyl radical) | 352 |